Calculated positions (Å), a relaxed molecule. Atoms in no particular order

17
C6H8ClNO
C 1.121 1.548 -1.573
H 1.270 1.177 1.676
C 1.146 1.106 0.611
Cl 0.438 -1.576 2.064
N -2.222 -0.572 0.621
H -2.146 -0.651 1.627
H 1.814 3.095 -0.219
C 1.430 2.104 -0.380
C -1.311 -1.494 -0.019
H -1.403 -1.389 -1.101
C 0.690 0.024 -0.065
H -1.599 -2.513 0.240
C 0.177 -1.321 0.317
H 1.167 1.898 -2.588
O 0.663 0.276 -1.405
H -1.983 0.383 0.384
H 0.752 -2.095 -0.190

Bonds of each atom but hydrogen, with their lengths:
C1: C8 1.352, H14 1.075, O15 1.362
C3: H2 1.075, C8 1.435, C11 1.355
Cl4: C13 1.785
N5: H6 1.012, C9 1.446, H16 1.013
C8: C1 1.352, C3 1.435, H7 1.075
C9: N5 1.446, H10 1.091, H12 1.090, C13 1.535
C11: C3 1.355, C13 1.489, O15 1.364
C13: Cl4 1.785, C9 1.535, C11 1.489, H17 1.089
O15: C1 1.362, C11 1.364

Aromatic bonds: C1:C8, C1:O15, C3:C8, C3:C11, C11:O15

SMILES: NC[C@H](Cl)c1ccco1

Atoms in the order of the SMILES: N5, C9, C13, Cl4, C11, C3, C8, C1, O15